Conformers, computed (isolated molecules, atoms numbered as in the SMILES, hydrogens last, ±0.1 kcal/mol):

N#CC[C@H]1CSO[C@]1(O)NC(=O)c1ncc2c(c1C#N)CCC2:

conformer	shape	energy above the lowest (kcal/mol)
1	C2-C3-C4-C5 63°; O7-C8-O9-H29 -78°; O7-C8-N10-C11 77°; C8-N10-C11-O12 12°; N10-C11-C13-N14 3°; hydrogen bond O9-H···O12 1.83 Å	0.00
2	C2-C3-C4-C5 60°; O7-C8-O9-H29 -73°; O7-C8-N10-C11 -171°; C8-N10-C11-O12 -4°; N10-C11-C13-N14 -4°	2.41
3	C2-C3-C4-C5 60°; O7-C8-O9-H29 -25°; O7-C8-N10-C11 -63°; C8-N10-C11-O12 -11°; N10-C11-C13-N14 -4°	2.58
4	C2-C3-C4-C5 56°; O7-C8-O9-H29 32°; O7-C8-N10-C11 -72°; C8-N10-C11-O12 -11°; N10-C11-C13-N14 -4°	2.59
5	C2-C3-C4-C5 164°; O7-C8-O9-H29 -174°; O7-C8-N10-C11 167°; C8-N10-C11-O12 5°; N10-C11-C13-N14 4°; hydrogen bond O9-H···O12 2.06 Å	3.57

C[Si](C)(C)C=C=CCCC(=O)O:

conformer	shape	energy above the lowest (kcal/mol)
1	C1-Si2-C5-C6 133°; C6-C7-C8-C9 13°; C7-C8-C9-C10 -72°; C8-C9-C10-O11 -20°; C9-C10-O12-H28 178°	0.00
2	C1-Si2-C5-C6 4°; C6-C7-C8-C9 -11°; C7-C8-C9-C10 -69°; C8-C9-C10-O11 137°; C9-C10-O12-H28 -178°	0.81
3	C1-Si2-C5-C6 -3°; C6-C7-C8-C9 10°; C7-C8-C9-C10 -71°; C8-C9-C10-O11 -25°; C9-C10-O12-H28 177°	0.93
4	C1-Si2-C5-C6 -126°; C6-C7-C8-C9 -116°; C7-C8-C9-C10 -179°; C8-C9-C10-O11 -2°; C9-C10-O12-H28 180°	1.71
5	C1-Si2-C5-C6 169°; C6-C7-C8-C9 -106°; C7-C8-C9-C10 67°; C8-C9-C10-O11 -110°; C9-C10-O12-H28 -177°	2.15

C=CCC=C=CC:

conformer	shape	energy above the lowest (kcal/mol)
1	C1-C2-C3-C4 -116°; C2-C3-C4-C5 -115°	0.00
2	C1-C2-C3-C4 118°; C2-C3-C4-C5 117°	0.01
3	C1-C2-C3-C4 8°; C2-C3-C4-C5 -116°	0.14
4	C1-C2-C3-C4 122°; C2-C3-C4-C5 -121°	0.46
5	C1-C2-C3-C4 -122°; C2-C3-C4-C5 118°	0.51

CN(/C=C/C(C)(C)C)CCc1ccccc1:

conformer	shape	energy above the lowest (kcal/mol)
1	C1-N2-C3-C4 -9°; C3-C4-C5-C6 117°; C1-N2-C9-C10 -66°; N2-C9-C10-C11 -66°; C9-C10-C11-C12 -71°	0.00
2	C1-N2-C3-C4 8°; C3-C4-C5-C6 2°; C1-N2-C9-C10 64°; N2-C9-C10-C11 62°; C9-C10-C11-C12 -107°	0.03
3	C1-N2-C3-C4 -8°; C3-C4-C5-C6 -5°; C1-N2-C9-C10 -68°; N2-C9-C10-C11 -178°; C9-C10-C11-C12 -89°	0.87
4	C1-N2-C3-C4 -4°; C3-C4-C5-C6 -3°; C1-N2-C9-C10 -86°; N2-C9-C10-C11 59°; C9-C10-C11-C12 -104°	0.87
5	C1-N2-C3-C4 -155°; C3-C4-C5-C6 -124°; C1-N2-C9-C10 -129°; N2-C9-C10-C11 64°; C9-C10-C11-C12 -87°	1.85